# Enthalpies of isomers, calculated (gas phase, 298.15 K)

## C7H10O4 (±0.9 kJ/mol)

isomer: enthalpy above the lowest of these (kJ/mol)
CC(=O)[C@@H]1CO[C@@H](C(=O)O)C1: 0.0
CC(=O)[C@@H]1CO[C@H](C(=O)O)C1: 1.1

## C6H9F2N (±0.8 kJ/mol)

FC(F)[C@@H]1N[C@H]1C1CC1: 0.0
FC(F)[C@@H]1N[C@@H]1C1CC1: 1.3

## C11H10O (±2 kJ/mol)

O=C/C=C/C=C/c1ccccc1: 0.0
Cc1ccc(/C=C/C=C=O)cc1: 10.9
C#C/C=C\[C@@H](O)c1ccccc1: 132.7
C#C[C@@H](O)/C=C/c1ccccc1: 141.9
CC#C/C=C\C=C\c1ccco1: 184.9

## C14H24F2N2O2 (±1.3 kJ/mol)

O=C(O)[C@@]1(CCCN2CCCC[C@@H]2C(F)F)CCCN1: 0.0
O=C(O)[C@@]1(CCCN2CCCC[C@H]2C(F)F)CCCN1: 7.5

## C6H9NO (±1.5 kJ/mol)

NC(=O)[C@@H]1C=CCC1: 0.0
C=C/C=C/CC(N)=O: 54.5
C=C/C=C/C(=O)CN: 120.7
O/C=C\C=N\C1CC1: 162.8

## C13H17NO (±3 kJ/mol)

NC(=O)[C@@H]1CCC[C@H]1Cc1ccccc1: 0.0
N[C@@H]1CCC(=O)[C@@H](Cc2ccccc2)C1: 58.7
CC[C@@H](NC(=O)c1ccccc1)C1CC1: 111.5
c1cnc2c(c1)[C@@H]1OCCCCC[C@@H]1C2: 121.6
C=CCCN(C=O)CCc1ccccc1: 128.6
C=C(C)[C@@H](CC=O)Cc1ccc(N)cc1: 139.1
CC(C)/C=C/[C@@H](C=O)c1ccc(N)cc1: 141.6
C=C(C)CC(=N)OCCc1ccccc1: 146.4